Reaction thermochemistry, calculated (isolated molecules, 298.15 K, ±0.6 kcal/mol)

reaction,heat of reaction (kcal/mol)
O=C(O)C(=NO)C(F)Cl + Cl -> O=C(O)C(CF)=NO + ClCl,25.5
ON=CCF + O=C=O -> O=C(O)C(CF)=NO,9.8
COC(=O)C(CF)=NO + O -> O=C(O)C(CF)=NO + CO,3.7
CC(=NO)C(=O)O + CF -> O=C(O)C(CF)=NO + C,1.7
O=C(O)CC(S)NO -> O=C(O)CC(S)=NO + [H][H],13.2
CCC(=O)O + ON=CS -> O=C(O)CC(S)=NO + C,-4.2
O=C(O)C(Cl)C(S)=NO + Cl -> O=C(O)CC(S)=NO + ClCl,23.4
CC(=O)O + CC(S)=NO -> O=C(O)CC(S)=NO + C,1.2
CCCC=NO + O=CO -> O=C(O)CCC=NO + C,-10.0
C=NO + CCCC(=O)O -> O=C(O)CCC=NO + C,-6.9
CNC(=O)CCC=NO + O -> O=C(O)CCC=NO + CN,6.6
COC(=O)CCC=NO + O -> O=C(O)CCC=NO + CO,4.8
O=CC(CC1CO1)NO -> O=CC(CC1CO1)=NO + [H][H],11.6
CC(C=O)=NO + CC1CO1 -> O=CC(CC1CO1)=NO + C,-1.2
ON=CC(CC1CO1)=NO + O -> O=CC(CC1CO1)=NO + NO,14.0
O=CC(=NO)C(Cl)C1CO1 + Cl -> O=CC(CC1CO1)=NO + ClCl,24.2